Computed positions (Å), displacements from the relaxed shape (Å), forces (kcal/mol/Å, ±0.2) and work on the way back, half of force times distance (kcal/mol), a distorted molecule. Atoms in the order of the SMILES, hydrogens last

## CC[C@@H](Cl)c1ccccc1

21
positions, displacements, forces, work
C 2.179 0.810 -0.893 0.000 0.000 0.000 0.5 -0.6 0.5 0.0
C 0.895 1.479 -1.364 0.000 0.000 0.000 -0.4 -0.7 0.3 0.0
C -0.136 1.559 -0.246 0.000 0.000 0.000 0.1 0.6 0.3 0.0
Cl -1.564 2.492 -0.836 0.000 0.000 0.000 0.1 -0.3 0.0 0.0
C -0.570 0.216 0.267 0.000 0.000 0.000 -0.9 -2.3 -0.6 0.0
C -1.203 -0.702 -0.572 0.000 0.000 0.000 0.0 -0.3 -0.1 0.0
C -1.543 -1.963 -0.101 0.000 0.000 0.000 0.9 3.1 0.1 0.0
C -1.257 -2.321 1.214 0.000 0.000 0.000 0.8 -4.4 7.9 0.0
C -0.633 -1.410 2.055 0.000 0.000 0.000 19.4 -22.9 89.0 0.0
C -0.294 -0.145 1.582 0.000 0.000 0.000 2.5 0.0 7.9 0.0
H 1.998 -0.220 -0.584 0.000 0.000 0.000 0.1 0.5 -0.2 0.0
H 2.920 0.800 -1.689 0.000 0.000 0.000 -0.1 0.0 -0.2 0.0
H 2.609 1.343 -0.044 0.000 0.000 0.000 -0.1 0.0 -0.1 0.0
H 1.098 2.489 -1.715 0.000 0.000 0.000 0.1 0.6 -0.1 0.0
H 0.463 0.928 -2.200 0.000 0.000 0.000 0.0 0.1 0.0 0.0
H 0.261 2.149 0.578 0.000 0.000 0.000 -0.1 0.0 0.0 0.0
H -1.440 -0.422 -1.589 0.000 0.000 0.000 0.0 0.1 0.1 0.0
H -2.037 -2.665 -0.757 0.000 0.000 0.000 -0.1 -0.6 0.2 0.0
H -1.523 -3.303 1.578 0.000 0.000 0.000 -0.1 0.2 -0.5 0.0
H -0.345 -1.757 3.386 0.066 -0.079 0.307 -22.7 27.0 -104.1 17.8
H 0.190 0.565 2.240 0.000 0.000 0.000 0.0 0.0 -0.4 0.0

Sum of the work: 17.8 kcal/mol. Energy above the relaxed shape: 24.0 kcal/mol